Calculated bond strengths (isolated molecules, 298.15 K, from a machine-learned potential, ±0.5 kcal/mol)

CCOC(=O)NCC(=O)O:

{"bond": "C-C", "radicals_formed": "[CH3] + [CH2]OC(=O)NCC(=O)O", "bond_dissociation_enthalpy_kcal_per_mol": 90.1}
{"bond": "C-O", "radicals_formed": "[CH2]C + [O]C(=O)NCC(=O)O", "bond_dissociation_enthalpy_kcal_per_mol": 90.2}
{"bond": "C-O", "radicals_formed": "CC[O] + O=[C]NCC(=O)O", "bond_dissociation_enthalpy_kcal_per_mol": 99.9}
{"bond": "C-N", "radicals_formed": "CCO[C]=O + [NH]CC(=O)O", "bond_dissociation_enthalpy_kcal_per_mol": 101.2}
{"bond": "C-N", "radicals_formed": "CCOC([NH])=O + [CH2]C(=O)O", "bond_dissociation_enthalpy_kcal_per_mol": 91.7}
{"bond": "C-C", "radicals_formed": "[CH2]NC(=O)OCC + O=[C]O", "bond_dissociation_enthalpy_kcal_per_mol": 86.0}
{"bond": "C-O", "radicals_formed": "CCOC(=O)NC[C]=O + [OH]", "bond_dissociation_enthalpy_kcal_per_mol": 109.8}
{"bond": "C-H", "radicals_formed": "[CH2]COC(=O)NCC(=O)O + [H]", "bond_dissociation_enthalpy_kcal_per_mol": 102.9}
{"bond": "C-H", "radicals_formed": "C[CH]OC(=O)NCC(=O)O + [H]", "bond_dissociation_enthalpy_kcal_per_mol": 97.7}
{"bond": "N-H", "radicals_formed": "CCOC(=O)[N]CC(=O)O + [H]", "bond_dissociation_enthalpy_kcal_per_mol": 110.3}
{"bond": "C-H", "radicals_formed": "CCOC(=O)N[CH]C(=O)O + [H]", "bond_dissociation_enthalpy_kcal_per_mol": 83.3}
{"bond": "O-H", "radicals_formed": "CCOC(=O)NCC([O])=O + [H]", "bond_dissociation_enthalpy_kcal_per_mol": 110.9}

CCOC(=O)NCC(F)(F)F:

{"bond": "C-C", "radicals_formed": "[CH3] + [CH2]OC(=O)NCC(F)(F)F", "bond_dissociation_enthalpy_kcal_per_mol": 90.7}
{"bond": "C-O", "radicals_formed": "[CH2]C + [O]C(=O)NCC(F)(F)F", "bond_dissociation_enthalpy_kcal_per_mol": 91.2}
{"bond": "C-O", "radicals_formed": "CC[O] + O=[C]NCC(F)(F)F", "bond_dissociation_enthalpy_kcal_per_mol": 100.9}
{"bond": "C-N", "radicals_formed": "CCO[C]=O + [NH]CC(F)(F)F", "bond_dissociation_enthalpy_kcal_per_mol": 102.1}
{"bond": "C-N", "radicals_formed": "CCOC([NH])=O + [CH2]C(F)(F)F", "bond_dissociation_enthalpy_kcal_per_mol": 97.2}
{"bond": "C-C", "radicals_formed": "[CH2]NC(=O)OCC + F[C](F)F", "bond_dissociation_enthalpy_kcal_per_mol": 93.2}
{"bond": "C-F", "radicals_formed": "CCOC(=O)NC[C](F)F + [F]", "bond_dissociation_enthalpy_kcal_per_mol": 127.9}
{"bond": "C-H", "radicals_formed": "[CH2]COC(=O)NCC(F)(F)F + [H]", "bond_dissociation_enthalpy_kcal_per_mol": 102.9}
{"bond": "C-H", "radicals_formed": "C[CH]OC(=O)NCC(F)(F)F + [H]", "bond_dissociation_enthalpy_kcal_per_mol": 98.2}
{"bond": "N-H", "radicals_formed": "CCOC(=O)[N]CC(F)(F)F + [H]", "bond_dissociation_enthalpy_kcal_per_mol": 109.5}
{"bond": "C-H", "radicals_formed": "CCOC(=O)N[CH]C(F)(F)F + [H]", "bond_dissociation_enthalpy_kcal_per_mol": 96.0}